# Tautomeric equilibria, computed (isolated molecules, 298.15 K, ±1.5 kJ/mol)

tautomer A	tautomer B	ΔH (A to B) (kJ/mol)	ΔG (A to B) (kJ/mol)	B at equilibrium (%)
NCN=C(O)C(N)O	NCNC(=O)C(N)O	-67.5	-67.0	>99
NCNC(O)=C(N)O	NCNC(=O)C(N)O	-120.0	-119.5	>99
N=C(O)C(O)NCN	NCNC(=O)C(N)O	-70.6	-73.4	>99
NCNC(O)C(N)=O	NCNC(=O)C(N)O	-9.5	-10.1	98